# Heats of reaction, calculated (gas phase, 298.15 K, ±3 kJ/mol)

reaction: heat of reaction (kJ/mol), Gibbs energy of reaction (kJ/mol), log10 K
CC(C)C1(Cl)CCC(F)CC1 + Cl → CC(C)C1CCC(F)CC1 + ClCl: 139, 135, -23.6
CC1CCC(F)CC1 + CCC → CC(C)C1CCC(F)CC1 + C: -10, -3, 0.5
CC(CCl)C1CCC(F)CC1 + Cl → CC(C)C1CCC(F)CC1 + ClCl: 122, 119, -20.8
CC(=O)O + CNC(=O)OCOC → COCOC(=O)NCC(=O)O + C: -11, 8, -1.5
CNC(=O)OCOC + O=C=O → COCOC(=O)NCC(=O)O: 27, 80, -14.0
COCO + O=C(O)CNC(=O)O → COCOC(=O)NCC(=O)O + O: 1, 12, -2.2
CNC(=O)CNC(=O)OCOC + O → COCOC(=O)NCC(=O)O + CN: 34, 35, -6.2
COC(=O)c1cc(OCC=O)cc([N+](=O)[O-])c1 + O → COC(=O)c1cccc(OCC=O)c1 + O[N+](=O)[O-]: 122, 118, -20.7
COC(=O)c1cccc(OCC(O)C#N)c1 → COC(=O)c1cccc(OCC=O)c1 + C#N: 66, 18, -3.2
O=CCOc1cccc(C(=O)OCCl)c1 + Cl → COC(=O)c1cccc(OCC=O)c1 + ClCl: 113, 113, -19.8
COC(=O)c1cccc(OCC=NO)c1 + O → COC(=O)c1cccc(OCC=O)c1 + NO: 56, 49, -8.6
CC#CCC(O)(Br)C[Si](C)(C)C → CC#CC=C(O)C[Si](C)(C)C + Br: 37, -12, 2.1
CC#CCC(O)(O)C[Si](C)(C)C → CC#CC=C(O)C[Si](C)(C)C + O: 34, -16, 2.8
CC#CC=CO + CC[Si](C)(C)C → CC#CC=C(O)C[Si](C)(C)C + C: -47, -36, 6.2
CC#CCC(O)(Cl)C[Si](C)(C)C → CC#CC=C(O)C[Si](C)(C)C + Cl: 33, -15, 2.6